**Bonds broken and formed (computed, gas phase, 298.15 K, bond dissociation enthalpies in kJ/mol, ±2 kJ/mol)**

C=CC(C=O)C(F)(F)F + N → NC(C=O)C(F)(F)F + C=C: ΔH 39 kJ/mol
  broken: C-C in C=CC(C=O)C(F)(F)F 398, N-H in N 449
  formed: C-N in NC(C=O)C(F)(F)F 346, C-H in C=C 462

C=CC(C=O)C=O + F → C=CC(F)C=O + C=O: ΔH 72 kJ/mol
  broken: C-C in C=CC(C=O)C=O 251, F-H in F 570
  formed: C-F in C=CC(F)C=O 381, C-H in C=O 368

C=CC(C=O)N(C)C + N → NC=O + C=CCN(C)C: ΔH -43 kJ/mol
  broken: C-C in C=CC(C=O)N(C)C 255, N-H in N 449
  formed: C-N in NC=O 416, C-H in C=CCN(C)C 331

C=CC(C=O)Oc1ccccc1 + ClCl → C=CC(C=O)Oc1ccccc1Cl + Cl: ΔH -116 kJ/mol
  broken: C-H in C=CC(C=O)Oc1ccccc1 471, Cl-Cl in ClCl 242
  formed: C-Cl in C=CC(C=O)Oc1ccccc1Cl 398, H-Cl in Cl 431